Calculated isomers (gas phase, 298.15 K, ±1 kJ/mol)

C9H19N3O2:

| isomer | relative enthalpy (kJ/mol) |
| --- | --- |
| CCOC[C@@H]1C[C@H](NN)CN(C=O)C1 | 0.0 |
| CCOC[C@@H]1C[C@@H](NN)CN(C=O)C1 | 2.2 |

C7H8ClF3O2:

| isomer | relative enthalpy (kJ/mol) |
| --- | --- |
| C=C[C@@H](O/C=C\CCl)OC(F)(F)F | 0.0 |
| C=C[C@@H](O/C=C/CCl)OC(F)(F)F | 0.2 |